# Bond strengths of COc1ccc(C(C)(O)O)cc1, computed (isolated molecules, 298.15 K, ±0.5 kcal/mol)

bond	radicals formed	bond dissociation enthalpy (kcal/mol)
C-H	COc1c[c]c(C(C)(O)O)cc1 + [H]	113.0
C-H	COc1[c]cc(C(C)(O)O)cc1 + [H]	112.4
O-H	COc1ccc(C(C)([O])O)cc1 + [H]	106.8
C-H	[CH2]C(O)(O)c1ccc(OC)cc1 + [H]	103.2
C-O	C[O] + CC(O)(O)c1cc[c]cc1	102.0
C-C	COc1cc[c]cc1 + C[C](O)O	101.5
C-H	[CH2]Oc1ccc(C(C)(O)O)cc1 + [H]	97.7
C-O	COc1ccc([C](C)O)cc1 + [OH]	89.9
C-C	COc1ccc([C](O)O)cc1 + [CH3]	80.8
C-O	[CH3] + CC(O)(O)c1ccc([O])cc1	64.9